**Calculated geometry and vibrations (isolated molecules, Å, at the energy minimum)**

C=CCC(=O)/N=C\CC, C7H11NO:

Frequencies (harmonic, cm-1): 29, 64, 81, 101, 149, 197, 233, 248, 354, 398, 483, 509, 596, 700, 718, 794, 865, 905, 922, 937, 942, 968, 1028, 1036, 1088, 1113, 1176, 1188, 1269, 1288, 1308, 1322, 1341, 1416, 1430, 1454, 1479, 1482, 1508, 1514, 1688, 1729, 1761, 3041, 3043, 3066, 3088, 3107, 3124, 3129, 3130, 3144, 3161, 3238
Zero-point energy: 105.9 kcal/mol
Entropy at 298.15 K (vibrations below 60 cm^-1 counted as 60): 419.6 J/(mol K)
Rotational constants (GHz): 1.814, 1.436, 0.961

20
C=CCC(=O)/N=C\CC C7H11NO
C 0.7147 0.8330 -2.0726
C -0.5466 0.9156 -1.6526
C -1.4956 -0.2465 -1.6106
C -1.8367 -0.5499 -0.1632
O -2.7333 0.0007 0.4321
N -1.0592 -1.5674 0.4038
C -0.1393 -1.3193 1.2436
C 0.3228 0.0174 1.7372
C 1.8264 0.1844 1.5339
H 1.3623 1.6977 -2.0731
H 1.1252 -0.1000 -2.4363
H -0.9358 1.8612 -1.2927
H -2.4266 0.0063 -2.1166
H -1.0462 -1.1197 -2.0789
H 0.3892 -2.1821 1.6491
H 0.0893 0.0720 2.8034
H -0.2315 0.8147 1.2454
H 2.1709 1.1232 1.9634
H 2.0720 0.1844 0.4732
H 2.3779 -0.6256 2.0112

COC(CCC(=O)O)(OC)B(O)O, C6H13BO6:

Frequencies (harmonic, cm-1): 66, 79, 95, 110, 116, 126, 164, 166, 180, 200, 220, 272, 282, 332, 369, 403, 446, 476, 516, 580, 594, 617, 668, 680, 702, 746, 821, 826, 908, 935, 991, 1035, 1068, 1087, 1096, 1119, 1132, 1163, 1182, 1188, 1197, 1224, 1238, 1254, 1272, 1357, 1366, 1416, 1423, 1468, 1478, 1480, 1485, 1501, 1506, 1509, 1519, 1526, 1791, 3024, 3030, 3053, 3078, 3093, 3102, 3109, 3139, 3144, 3147, 3653, 3769, 3820
Zero-point energy: 132.8 kcal/mol
Entropy at 298.15 K (vibrations below 60 cm^-1 counted as 60): 494.4 J/(mol K)
Rotational constants (GHz): 1.052, 0.663, 0.562

26
COC(CCC(=O)O)(OC)B(O)O C6H13BO6
C -0.6793 -1.7834 -1.2929
O -0.6665 -0.4752 -0.7428
C 0.0354 -0.3707 0.4812
C -0.0006 1.1216 0.8137
C 0.9103 1.9985 -0.0532
C 0.6285 1.8579 -1.5220
O 1.2922 1.2107 -2.2996
O -0.4527 2.5474 -1.9051
O -0.6176 -1.1242 1.5006
C -1.9638 -0.7666 1.7729
B 1.5320 -0.9993 0.4137
O 1.9301 -1.8300 1.4063
O 2.4037 -0.7255 -0.5782
H -1.1636 -2.4870 -0.6150
H 0.3326 -2.1327 -1.5103
H -1.2418 -1.7248 -2.2197
H 0.2949 1.2486 1.8556
H -1.0295 1.4674 0.7076
H 0.7553 3.0403 0.2231
H 1.9562 1.7478 0.1060
H -0.5848 2.3575 -2.8428
H -2.5314 -0.6515 0.8497
H -2.0240 0.1554 2.3527
H -2.3845 -1.5790 2.3580
H 1.1934 -1.9745 2.0077
H 2.0754 -0.1287 -1.2674

OCC[C@H]1C[C@H]2[C@@H](C(F)(F)F)CCS[C@H]2C1, C11H17F3OS:

Frequencies (harmonic, cm-1): 26, 47, 64, 78, 115, 131, 149, 204, 207, 249, 262, 272, 296, 308, 330, 372, 412, 418, 442, 510, 526, 562, 591, 635, 662, 705, 718, 729, 808, 818, 856, 876, 913, 937, 942, 958, 983, 1010, 1033, 1038, 1052, 1063, 1098, 1117, 1131, 1140, 1156, 1173, 1178, 1207, 1211, 1234, 1255, 1257, 1265, 1286, 1291, 1304, 1316, 1317, 1333, 1339, 1345, 1354, 1374, 1384, 1400, 1406, 1427, 1455, 1474, 1480, 1492, 1497, 1501, 1530, 3008, 3020, 3026, 3033, 3035, 3044, 3047, 3051, 3056, 3058, 3067, 3082, 3096, 3103, 3112, 3119, 3861
Zero-point energy: 172.8 kcal/mol
Entropy at 298.15 K (vibrations below 60 cm^-1 counted as 60): 523.1 J/(mol K)
Rotational constants (GHz): 0.600, 0.344, 0.256

33
OCC[C@H]1C[C@H]2[C@@H](C(F)(F)F)CCS[C@H]2C1 C11H17F3OS
O -2.9023 -1.5338 -2.5973
C -1.7281 -0.8177 -2.9660
C -1.6771 0.4494 -2.1417
C -1.6186 0.1869 -0.6421
C -0.3760 -0.6185 -0.2172
C -0.0184 -0.0530 1.1576
C 1.3534 -0.3913 1.7473
C 1.5356 -1.8816 1.9260
F 1.7000 -2.5270 0.7634
F 2.6171 -2.1519 2.6730
F 0.4887 -2.4455 2.5428
C 2.5380 0.1950 0.9810
C 2.4576 1.7118 0.9275
S 1.0087 2.2821 0.0171
C -0.2731 1.4501 0.9941
C -1.5795 1.4919 0.1952
H -2.9346 -2.3452 -3.1049
H -0.8374 -1.4256 -2.7802
H -1.7512 -0.5670 -4.0298
H -2.5594 1.0502 -2.3743
H -0.7978 1.0270 -2.4403
H -2.5084 -0.3792 -0.3685
H -0.5689 -1.6890 -0.1867
H 0.4423 -0.4456 -0.9183
H -0.7724 -0.4063 1.8684
H 1.3809 0.0092 2.7659
H 2.5693 -0.2050 -0.0322
H 3.4622 -0.0990 1.4816
H 3.3202 2.1269 0.4088
H 2.4410 2.1320 1.9356
H -0.3505 1.9574 1.9570
H -1.6414 2.3835 -0.4310
H -2.4201 1.5287 0.8884

OCC[C@H]1C[C@@H]2[C@H](C1)SCC[C@H]2C(F)(F)F, C11H17F3OS:

Frequencies (harmonic, cm-1): 53, 57, 65, 89, 131, 143, 197, 216, 234, 262, 282, 298, 316, 338, 357, 383, 418, 453, 528, 538, 562, 568, 596, 630, 649, 701, 711, 738, 796, 821, 847, 863, 900, 920, 922, 963, 980, 996, 1014, 1042, 1045, 1074, 1084, 1122, 1129, 1135, 1159, 1175, 1182, 1204, 1220, 1226, 1240, 1258, 1268, 1287, 1306, 1310, 1319, 1332, 1344, 1351, 1366, 1376, 1382, 1400, 1404, 1424, 1432, 1439, 1476, 1482, 1491, 1495, 1513, 1517, 3013, 3018, 3021, 3035, 3049, 3057, 3058, 3065, 3065, 3070, 3082, 3094, 3100, 3102, 3125, 3129, 3713
Zero-point energy: 173.5 kcal/mol
Entropy at 298.15 K (vibrations below 60 cm^-1 counted as 60): 509.5 J/(mol K)
Rotational constants (GHz): 0.915, 0.311, 0.282

33
OCC[C@H]1C[C@@H]2[C@H](C1)SCC[C@H]2C(F)(F)F C11H17F3OS
O 2.2151 1.7949 -1.2080
C 3.0831 0.6808 -1.0780
C 3.0742 0.0340 0.3006
C 1.7806 -0.6387 0.7695
C 0.6438 0.3298 1.1483
C -0.6334 -0.4574 0.8614
C -0.3072 -1.2132 -0.4339
C 1.1501 -1.6504 -0.2264
S -0.3705 -0.1635 -1.9143
C -1.9788 0.6216 -1.6723
C -2.0757 1.3181 -0.3235
C -1.9094 0.3914 0.8848
C -3.1328 -0.4724 1.1120
F -4.2582 0.2535 1.1407
F -3.0595 -1.1184 2.2841
F -3.3010 -1.4109 0.1661
H 1.3573 1.4490 -1.4827
H 2.8601 -0.0601 -1.8517
H 4.0901 1.0489 -1.2743
H 3.8731 -0.7142 0.3002
H 3.3577 0.7914 1.0359
H 2.0379 -1.1952 1.6731
H 0.7021 0.6290 2.1954
H 0.6909 1.2351 0.5474
H -0.7281 -1.2248 1.6370
H -0.9733 -2.0572 -0.5988
H 1.6890 -1.7074 -1.1724
H 1.1602 -2.6536 0.1994
H -2.0681 1.3496 -2.4771
H -2.7641 -0.1202 -1.8052
H -1.3002 2.0826 -0.2695
H -3.0356 1.8298 -0.2473
H -1.8696 1.0181 1.7793

CC(=O)[C@H]1CCC[C@@H]1CO, C8H14O2:

Frequencies (harmonic, cm-1): 50, 58, 110, 118, 155, 202, 221, 248, 333, 404, 420, 437, 553, 571, 599, 638, 751, 859, 891, 921, 930, 958, 981, 997, 1036, 1038, 1062, 1093, 1139, 1141, 1171, 1193, 1217, 1248, 1256, 1291, 1304, 1328, 1336, 1350, 1353, 1387, 1396, 1420, 1444, 1474, 1487, 1497, 1499, 1517, 1525, 1760, 3007, 3023, 3028, 3037, 3043, 3051, 3058, 3067, 3095, 3100, 3114, 3116, 3162, 3800
Zero-point energy: 133.1 kcal/mol
Entropy at 298.15 K (vibrations below 60 cm^-1 counted as 60): 426.9 J/(mol K)
Rotational constants (GHz): 1.527, 1.296, 0.813

24
CC(=O)[C@H]1CCC[C@@H]1CO C8H14O2
C -1.5831 -1.4626 -1.9691
C -0.7195 -1.3605 -0.7400
O -0.4634 -2.3366 -0.0644
C -0.1938 0.0188 -0.4079
C -1.3351 0.9607 0.0836
C -0.8294 1.5591 1.4079
C 0.6884 1.4097 1.3397
C 0.8639 0.0374 0.6963
C 2.2634 -0.2399 0.1895
O 2.3482 -1.4401 -0.5613
H -2.2857 -0.6326 -2.0278
H -0.9327 -1.4017 -2.8436
H -2.1097 -2.4118 -1.9813
H 0.2341 0.4262 -1.3289
H -1.5212 1.7420 -0.6518
H -2.2733 0.4233 0.2227
H -1.1562 2.5880 1.5476
H -1.2090 0.9763 2.2479
H 1.1149 2.1773 0.6873
H 1.1724 1.4912 2.3121
H 0.5947 -0.7306 1.4281
H 2.9657 -0.2586 1.0292
H 2.5750 0.5605 -0.4849
H 1.7913 -2.0956 -0.1310